Bond strengths (calculated, isolated molecules, 298.15 K, some bonds left out, machine-learned potential, ±1.8 kJ/mol)

**OOCC=CF**

{"bond": "O-O", "radicals_formed": "[OH] + [O]CC=CF", "bond_dissociation_enthalpy_kj_per_mol": 188.5}
{"bond": "C-O", "radicals_formed": "[O]O + [CH2]C=CF", "bond_dissociation_enthalpy_kj_per_mol": 229.6}
{"bond": "O-H", "radicals_formed": "[O]OCC=CF + [H]", "bond_dissociation_enthalpy_kj_per_mol": 360.8}
{"bond": "C-H", "radicals_formed": "OOC[C]=CF + [H]", "bond_dissociation_enthalpy_kj_per_mol": 471.7}
{"bond": "C-H", "radicals_formed": "OOCC=[C]F + [H]", "bond_dissociation_enthalpy_kj_per_mol": 473.3}
{"bond": "C-F", "radicals_formed": "[CH]=CCOO + [F]", "bond_dissociation_enthalpy_kj_per_mol": 520.3}

**C#CC=CCS**

{"bond": "C-S", "radicals_formed": "C#CC=C[CH2] + [SH]", "bond_dissociation_enthalpy_kj_per_mol": 237.2}
{"bond": "C-H", "radicals_formed": "C#CC=C[CH]S + [H]", "bond_dissociation_enthalpy_kj_per_mol": 331.7}
{"bond": "S-H", "radicals_formed": "C#CC=CC[S] + [H]", "bond_dissociation_enthalpy_kj_per_mol": 367.4}
{"bond": "C-C", "radicals_formed": "[CH]=CC#C + [CH2]S", "bond_dissociation_enthalpy_kj_per_mol": 409.6}
{"bond": "C-H", "radicals_formed": "C#C[C]=CCS + [H]", "bond_dissociation_enthalpy_kj_per_mol": 428.7}
{"bond": "C-H", "radicals_formed": "C#CC=[C]CS + [H]", "bond_dissociation_enthalpy_kj_per_mol": 461.2}
{"bond": "C-H", "radicals_formed": "[C]#CC=CCS + [H]", "bond_dissociation_enthalpy_kj_per_mol": 544.3}
{"bond": "C-C", "radicals_formed": "[C]#C + [CH]=CCS", "bond_dissociation_enthalpy_kj_per_mol": 582.1}